Conformers, computed (isolated molecules, atoms numbered as in the SMILES, hydrogens last, ±0.4 kJ/mol)

**CS[C@]12CCC[C@H]1C[C@H](C(=O)N[C@@H]1CN1)CC2**

conformer,shape,relative energy (kJ/mol)
1,C1-S2-C3-C4 -57°; C8-C9-C10-O11 -59°; C9-C10-N12-C13 -179°; C10-N12-C13-C14 -106°; S2 on C3 axial; C4 on C3 equatorial; C6 on C7 axial; C10 on C9 equatorial,0.0
2,C1-S2-C3-C4 -61°; C8-C9-C10-O11 -71°; C9-C10-N12-C13 -171°; C10-N12-C13-C14 -66°; S2 on C3 axial; C4 on C3 equatorial; C6 on C7 axial; C10 on C9 equatorial,9.0
3,C1-S2-C3-C4 70°; C8-C9-C10-O11 -44°; C9-C10-N12-C13 -178°; C10-N12-C13-C14 -63°; S2 on C3 axial; C4 on C3 equatorial; C6 on C7 axial; C10 on C9 equatorial,10.4
4,C1-S2-C3-C4 68°; C8-C9-C10-O11 122°; C9-C10-N12-C13 -172°; C10-N12-C13-C14 -67°; S2 on C3 axial; C4 on C3 equatorial; C6 on C7 axial; C10 on C9 equatorial,11.4
5,C1-S2-C3-C4 71°; C8-C9-C10-O11 -35°; C9-C10-N12-C13 11°; C10-N12-C13-C14 -79°; S2 on C3 axial; C4 on C3 equatorial; C6 on C7 axial; C10 on C9 equatorial,15.7

**CS[C@]12CCC[C@H]1C[C@@H](C(=O)N[C@@H]1CN1)CC2**

conformer,shape,relative energy (kJ/mol)
1,C1-S2-C3-C4 -70°; C8-C9-C10-O11 59°; C9-C10-N12-C13 -180°; C10-N12-C13-C14 -105°; S2 on C3 equatorial; C4 on C3 axial; C6 on C7 equatorial; C10 on C9 equatorial,0.0
2,C1-S2-C3-C4 -65°; C8-C9-C10-O11 124°; C9-C10-N12-C13 176°; C10-N12-C13-C14 -95°; S2 on C3 axial; C4 on C3 equatorial; C6 on C7 axial; C10 on C9 axial,2.7
3,C1-S2-C3-C4 -72°; C8-C9-C10-O11 71°; C9-C10-N12-C13 179°; C10-N12-C13-C14 -109°,5.1
4,C1-S2-C3-C4 164°; C8-C9-C10-O11 -121°; C9-C10-N12-C13 179°; C10-N12-C13-C14 -104°; S2 on C3 equatorial; C4 on C3 axial; C6 on C7 equatorial; C10 on C9 equatorial,5.9
5,C1-S2-C3-C4 -62°; C8-C9-C10-O11 75°; C9-C10-N12-C13 177°; C10-N12-C13-C14 -108°,8.4

**CS[C@]12CCC[C@H]1COS2**

conformer,shape,relative energy (kJ/mol)
1,C1-S2-C3-C4 174°,0.0
2,C1-S2-C3-C4 48°,5.5
3,C1-S2-C3-C4 -70°,5.8
4,C1-S2-C3-C4 180°,5.9
5,C1-S2-C3-C4 46°,8.5

**CS[C@]12CCC[C@@H]1COS2**

conformer,shape,relative energy (kJ/mol)
1,C1-S2-C3-C4 -78°,0.0
2,C1-S2-C3-C4 -164°,3.4
3,C1-S2-C3-C4 28°,13.9

**CS[C@]12CCC[C@H]1O[C@@H](C(C)(C)C)C2**

conformer,shape,relative energy (kJ/mol)
1,C1-S2-C3-C4 -57°; O8-C9-C10-C11 56°,0.0
2,C1-S2-C3-C4 -178°; O8-C9-C10-C11 176°,1.8
3,C1-S2-C3-C4 64°; O8-C9-C10-C11 -65°,2.0
4,C1-S2-C3-C4 -68°; O8-C9-C10-C11 179°,8.8
5,C1-S2-C3-C4 177°; O8-C9-C10-C11 179°,9.6

**CS[C@]12CCC[C@@H]1O[C@@H](C(C)(C)C)C2**

conformer,shape,relative energy (kJ/mol)
1,C1-S2-C3-C4 -71°; O8-C9-C10-C11 -62°,0.0
2,C1-S2-C3-C4 170°; O8-C9-C10-C11 58°,5.3
3,C1-S2-C3-C4 23°; O8-C9-C10-C11 179°,12.5